**Bond strengths (computed, gas phase, 298.15 K, ±0.5 kcal/mol)**

CC(=O)NC1CN1C#N

{"bond": "C-C", "radicals_formed": "[CH3] + N#CN1CC1N[C]=O", "bond_dissociation_enthalpy_kcal_per_mol": 89.9}
{"bond": "C-N", "radicals_formed": "C[C]=O + N#CN1CC1[NH]", "bond_dissociation_enthalpy_kcal_per_mol": 91.7}
{"bond": "C-H", "radicals_formed": "[CH2]C(=O)NC1CN1C#N + [H]", "bond_dissociation_enthalpy_kcal_per_mol": 98.5}
{"bond": "C-H", "radicals_formed": "CC(=O)N[C]1CN1C#N + [H]", "bond_dissociation_enthalpy_kcal_per_mol": 102.0}
{"bond": "C-N", "radicals_formed": "CC([NH])=O + N#CN1[CH]C1", "bond_dissociation_enthalpy_kcal_per_mol": 103.2}
{"bond": "C-H", "radicals_formed": "CC(=O)NC1[CH]N1C#N + [H]", "bond_dissociation_enthalpy_kcal_per_mol": 105.1}
{"bond": "N-H", "radicals_formed": "CC(=O)[N]C1CN1C#N + [H]", "bond_dissociation_enthalpy_kcal_per_mol": 105.9}
{"bond": "C-N", "radicals_formed": "CC(=O)NC1C[N]1 + [C]#N", "bond_dissociation_enthalpy_kcal_per_mol": 107.0}

CCc1ccc(OC)s1

{"bond": "C-O", "radicals_formed": "CCc1ccc([O])s1 + [CH3]", "bond_dissociation_enthalpy_kcal_per_mol": 47.8}
{"bond": "C-C", "radicals_formed": "[CH3] + [CH2]c1ccc(OC)s1", "bond_dissociation_enthalpy_kcal_per_mol": 73.9}
{"bond": "C-H", "radicals_formed": "C[CH]c1ccc(OC)s1 + [H]", "bond_dissociation_enthalpy_kcal_per_mol": 83.5}
{"bond": "C-H", "radicals_formed": "[CH2]Oc1ccc(CC)s1 + [H]", "bond_dissociation_enthalpy_kcal_per_mol": 98.1}
{"bond": "C-H", "radicals_formed": "[CH2]Cc1ccc(OC)s1 + [H]", "bond_dissociation_enthalpy_kcal_per_mol": 101.6}
{"bond": "C-O", "radicals_formed": "CCc1cc[c]s1 + C[O]", "bond_dissociation_enthalpy_kcal_per_mol": 102.1}
{"bond": "C-C", "radicals_formed": "[CH2]C + COc1cc[c]s1", "bond_dissociation_enthalpy_kcal_per_mol": 107.4}
{"bond": "C-H", "radicals_formed": "CCc1[c]cc(OC)s1 + [H]", "bond_dissociation_enthalpy_kcal_per_mol": 114.7}
{"bond": "C-H", "radicals_formed": "CCc1c[c]c(OC)s1 + [H]", "bond_dissociation_enthalpy_kcal_per_mol": 116.0}